## Calculated conformers (isolated molecules, atoms numbered as in the SMILES, hydrogens last, from a machine-learned potential, ±0.1 kcal/mol)

### CS(=O)(=O)c1cccc(/C=C\CCN)c1

| conformer | shape | ΔE (kcal/mol) |
| --- | --- | --- |
| 1 | C1-S2-C5-C6 -123°; C8-C9-C10-C11 132°; C10-C11-C12-C13 117°; C11-C12-C13-N14 -66°; C12-C13-N14-H28 69° | 0.00 |
| 2 | C1-S2-C5-C6 -106°; C8-C9-C10-C11 137°; C10-C11-C12-C13 104°; C11-C12-C13-N14 -166°; C12-C13-N14-H28 178° | 0.45 |
| 3 | C1-S2-C5-C6 89°; C8-C9-C10-C11 146°; C10-C11-C12-C13 100°; C11-C12-C13-N14 -171°; C12-C13-N14-H28 -54° | 0.46 |
| 4 | C1-S2-C5-C6 89°; C8-C9-C10-C11 135°; C10-C11-C12-C13 -110°; C11-C12-C13-N14 66°; C12-C13-N14-H28 -55° | 1.31 |
| 5 | C1-S2-C5-C6 -94°; C8-C9-C10-C11 45°; C10-C11-C12-C13 122°; C11-C12-C13-N14 -67°; C12-C13-N14-H28 61° | 1.52 |

### CS(=O)(=O)c1cccc(/C=C/CCl)c1

| conformer | shape | ΔE (kcal/mol) |
| --- | --- | --- |
| 1 | C1-S2-C5-C6 86°; C8-C9-C10-C11 169°; C10-C11-C12-Cl13 -117° | 0.00 |
| 2 | C1-S2-C5-C6 89°; C8-C9-C10-C11 -11°; C10-C11-C12-Cl13 118° | 0.08 |
| 3 | C1-S2-C5-C6 89°; C8-C9-C10-C11 10°; C10-C11-C12-Cl13 118° | 0.09 |
| 4 | C1-S2-C5-C6 89°; C8-C9-C10-C11 -15°; C10-C11-C12-Cl13 -117° | 0.18 |
| 5 | C1-S2-C5-C6 90°; C8-C9-C10-C11 158°; C10-C11-C12-Cl13 -4° | 0.52 |